# Bond strengths, calculated (isolated molecules, 298.15 K, some bonds left out, from a machine-learned potential, ±1.9 kJ/mol)

## C#CC(O)C=CF

bond: radicals formed, bond dissociation enthalpy (kJ/mol)
C-C: [C]#C + O[CH]C=CF, 427.4
C-O: C#C[CH]C=CF + [OH] (hydroxyl radical), 299.6
C-C: C#C[CH]O + [CH]=CF, 368.1
C-F: [CH]=CC(O)C#C + [F] (fluorine atom), 518.7
C-H: [C]#CC(O)C=CF + [H] (hydrogen atom), 558.1
C-H: C#C[C](O)C=CF + [H] (hydrogen atom), 311.0
O-H: C#CC([O])C=CF + [H] (hydrogen atom), 452.9
C-H: C#CC(O)[C]=CF + [H] (hydrogen atom), 476.7
C-H: C#CC(O)C=[C]F + [H] (hydrogen atom), 474.5

## N#CC(N)C(=O)OCO

C-C: [C]#N + N[CH]C(=O)OCO, 392.4
C-N: N#C[CH]C(=O)OCO + [NH2] (amino radical), 312.6
C-C: N#C[CH]N + O=[C]OCO, 305.7
C-O: N#CC(N)[C]=O + [O]CO, 415.4
C-O: [CH2]OC(=O)C(N)C#N + [OH] (hydroxyl radical), 421.1
C-H: N#C[C](N)C(=O)OCO + [H] (hydrogen atom), 304.7
N-H: N#CC([NH])C(=O)OCO + [H] (hydrogen atom), 431.5
C-H: N#CC(N)C(=O)O[CH]O + [H] (hydrogen atom), 414.2
O-H: N#CC(N)C(=O)OC[O] + [H] (hydrogen atom), 448.4

## C#CCC(N)CCl

C-C: [C]#C + [CH2]C(N)CCl, 525.7
C-C: C#C[CH2] + N[CH]CCl, 292.8
C-N: C#CC[CH]CCl + [NH2] (amino radical), 364.4
C-C: C#CC[CH]N + [CH2]Cl, 347.0
C-Cl: C#CCC([CH2])N + [Cl] (chlorine atom), 358.3
C-H: [C]#CCC(N)CCl + [H] (hydrogen atom), 556.7
C-H: C#C[CH]C(N)CCl + [H] (hydrogen atom), 377.3
C-H: C#CC[C](N)CCl + [H] (hydrogen atom), 372.9
N-H: C#CCC([NH])CCl + [H] (hydrogen atom), 428.1
C-H: C#CCC(N)[CH]Cl + [H] (hydrogen atom), 412.1

## OCCc1nn[nH]n1

C-O: [OH] (hydroxyl radical) + [CH2]Cc1nn[nH]n1, 405.3
C-C: [CH2]O + [CH2]c1nn[nH]n1, 337.1
C-C: [CH2]CO + [c]1nn[nH]n1, 489.2
O-H: [O]CCc1nn[nH]n1 + [H] (hydrogen atom), 449.3
C-H: O[CH]Cc1nn[nH]n1 + [H] (hydrogen atom), 397.1
C-H: OC[CH]c1nn[nH]n1 + [H] (hydrogen atom), 389.8
N-H: OCCC1=N[N]N=N1 + [H] (hydrogen atom), 461.1

## NCc1ccsn1

C-N: [NH2] (amino radical) + [CH2]c1ccsn1, 314.3
C-C: [CH2]N + [c]1ccsn1, 400.0
N-H: [NH]Cc1ccsn1 + [H] (hydrogen atom), 418.9
C-H: N[CH]c1ccsn1 + [H] (hydrogen atom), 327.3
C-H: NCc1[c]csn1 + [H] (hydrogen atom), 486.1
C-H: NCc1c[c]sn1 + [H] (hydrogen atom), 487.0

## CS(=O)(=O)CC=CCl

C-S: [CH3] (methyl radical) + O=[S](=O)CC=CCl, 305.9
C-S: C[S](=O)=O + [CH2]C=CCl, 238.3
C-C: [CH2]S(C)(=O)=O + [CH]=CCl, 443.9
C-Cl: [CH]=CCS(C)(=O)=O + [Cl] (chlorine atom), 401.5
C-H: [CH2]S(=O)(=O)CC=CCl + [H] (hydrogen atom), 438.0
C-H: CS(=O)(=O)[CH]C=CCl + [H] (hydrogen atom), 364.7
C-H: CS(=O)(=O)C[C]=CCl + [H] (hydrogen atom), 465.5
C-H: CS(=O)(=O)CC=[C]Cl + [H] (hydrogen atom), 459.9

## O=[N+]([O-])C1CC1(F)F

C-F: O=[N+]([O-])C1C[C]1F + [F] (fluorine atom), 510.4
C-H: O=[N+]([O-])[C]1CC1(F)F + [H] (hydrogen atom), 467.3
C-H: O=[N+]([O-])C1[CH]C1(F)F + [H] (hydrogen atom), 463.5

## CSC=CCOO

C-S: [CH3] (methyl radical) + OOCC=C[S], 287.0
C-S: C[S] + [CH]=CCOO, 362.1
C-O: [CH2]C=CSC + [O]O, 221.3
O-O: CSC=CC[O] + [OH] (hydroxyl radical), 189.8
C-H: [CH2]SC=CCOO + [H] (hydrogen atom), 396.1
C-H: CS[C]=CCOO + [H] (hydrogen atom), 435.2
C-H: CSC=[C]COO + [H] (hydrogen atom), 451.6
O-H: CSC=CCO[O] + [H] (hydrogen atom), 363.9